## Calculated conformers (gas phase, atoms numbered as in the SMILES, hydrogens last, ±0.1 kcal/mol)

### C1CCC[C@@H]2NCCCC[C@@H]2CC1

conformer  shape                    relative energy (kcal/mol)
1          differs in other angles  0.00
2          differs in other angles  1.14
3          differs in other angles  2.82
4          differs in other angles  4.48
5          differs in other angles  5.85

### C1CCC[C@@H]2NCCCCC[C@H]2CC1

conformer  shape                    relative energy (kcal/mol)
1          differs in other angles  0.00
2          differs in other angles  0.16
3          differs in other angles  1.46
4          differs in other angles  2.47
5          differs in other angles  2.94

### C1CCC[C@@H]2NCCCNC[C@@H]2CC1

conformer  shape                            relative energy (kcal/mol)
1          hydrogen bond N6-H···N10 2.24 Å  0.00
2          differs in other angles          0.70
3          differs in other angles          1.00
4          differs in other angles          2.33
5          differs in other angles          7.48

### C1CCC[C@@H]2NCOC[C@H]2CC1

conformer  shape                                       relative energy (kcal/mol)
1          C4 on C5 equatorial; C11 on C10 equatorial  0.00
2          C4 on C5 equatorial; C11 on C10 equatorial  0.13
3          C4 on C5 equatorial; C11 on C10 equatorial  2.03
4          C4 on C5 equatorial; C11 on C10 equatorial  2.29
5          differs in other angles                     3.75

### C1CCC[C@@H]2S[C@@H]3CCCC[C@@H]3C[C@H]2CC1

conformer  shape                                                                                                                     relative energy (kcal/mol)
1          C4 on C5 equatorial; C8 on C7 equatorial; C11 on C12 axial; C15 on C14 equatorial; S6 on C7 axial; C13 on C12 equatorial  0.00
2          C4 on C5 equatorial; C8 on C7 equatorial; C11 on C12 axial; C15 on C14 equatorial; S6 on C7 axial; C13 on C12 equatorial  1.42
3          differs in other angles                                                                                                   5.02
4          differs in other angles                                                                                                   5.62
5          differs in other angles                                                                                                   7.13

### C1CCC[C@@H]2S[C@@H]3CCCC[C@H]3C[C@@H]2CC1

conformer  shape                                                                                                                          relative energy (kcal/mol)
1          C4 on C5 equatorial; C8 on C7 equatorial; C11 on C12 equatorial; C15 on C14 axial; S6 on C7 equatorial; C13 on C12 equatorial  0.00
2          differs in other angles                                                                                                        5.88
3          differs in other angles                                                                                                        6.31
4          differs in other angles                                                                                                        6.53